Tautomeric equilibria, calculated (isolated molecules, 298.15 K, ±0.4 kcal/mol)

tautomer A              tautomer B              ΔH (A to B) (kcal/mol)  ΔG (A to B) (kcal/mol)  B at equilibrium (%)
CCC(C)(C)C=[N+]([O-])O  CCC(C)(C)C[N+](=O)[O-]  -12.2                   -11.8                   >99